Computed bond dissociation enthalpies (isolated molecules, 298.15 K, some bonds left out, from a machine-learned potential, ±0.02 eV)

O=C(O)c1cc(C(=O)O)on1

bond: radicals formed; bond dissociation enthalpy (eV)
C-C: O=[C]O + O=C(O)c1c[c]no1; 4.633
C-C: O=C(O)c1c[c]on1 + O=[C]O; 4.715
C-O: O=[C]c1cc(C(=O)O)no1 + [OH]; 4.765
C-O: O=[C]c1cc(C(=O)O)on1 + [OH]; 4.765
O-H: [O]C(=O)c1cc(C(=O)O)on1 + [H]; 4.851
O-H: [O]C(=O)c1cc(C(=O)O)no1 + [H]; 4.861
C-H: O=C(O)c1[c]c(C(=O)O)on1 + [H]; 5.379

C=Cc1cncc(F)c1

C-H: C=[C]c1cncc(F)c1 + [H]; 4.490
C-H: C=Cc1[c]ncc(F)c1 + [H]; 4.664
C-H: C=Cc1cn[c]c(F)c1 + [H]; 4.702
C-H: [CH]=Cc1cncc(F)c1 + [H]; 4.818
C-H: C=Cc1[c]c(F)cnc1 + [H]; 4.961
C-C: [CH]=C + Fc1c[c]cnc1; 5.047
C-F: C=Cc1c[c]cnc1 + [F]; 5.438

CC(=O)c1cc(C(C)=O)c(F)o1

C-C: CC(=O)c1cc([C]=O)c(F)o1 + [CH3]; 3.758
C-C: [CH3] + CC(=O)c1cc([C]=O)oc1F; 3.758
C-H: [CH2]C(=O)c1cc(C(C)=O)c(F)o1 + [H]; 4.169
C-H: [CH2]C(=O)c1cc(C(C)=O)oc1F + [H]; 4.182
C-C: CC(=O)c1c[c]c(F)o1 + C[C]=O; 4.626
C-C: C[C]=O + CC(=O)c1c[c]oc1F; 4.647
C-H: CC(=O)c1[c]c(C(C)=O)c(F)o1 + [H]; 5.282
C-F: CC(=O)c1[c]oc(C(C)=O)c1 + [F]; 5.645

CN(C)C1CCN(F)CC1

F-N: CN(C)C1CC[N]CC1 + [F]; 3.094
C-N: [CH3] + C[N]C1CCN(F)CC1; 3.305
C-N: C[N]C + FN1CC[CH]CC1; 3.329
C-H: CN(C)[C]1CCN(F)CC1 + [H]; 3.932
C-H: [CH2]N(C)C1CCN(F)CC1 + [H]; 3.933
C-H: CN(C)C1[CH]CN(F)CC1 + [H]; 4.315

CC(=O)NCOOC(C)=O

O-O: CC(=O)NC[O] + CC([O])=O; 1.678
C-O: [CH2]NC(C)=O + CC(=O)O[O]; 3.242
C-O: CC(=O)NCO[O] + C[C]=O; 3.493
C-C: [CH3] + CC(=O)OOCN[C]=O; 3.909
C-N: C[C]=O + CC(=O)OOC[NH]; 4.294
C-H: [CH2]C(=O)NCOOC(C)=O + [H]; 4.302
C-H: [CH2]C(=O)OOCNC(C)=O + [H]; 4.319
N-H: CC(=O)[N]COOC(C)=O + [H]; 4.842

CC(CN(C)C)S(C)(=O)=O

C-S: CC(CN(C)C)[S](=O)=O + [CH3]; 3.067
C-S: C[CH]CN(C)C + C[S](=O)=O; 3.121
C-N: C[N]CC(C)S(C)(=O)=O + [CH3]; 3.379
C-N: [CH2]C(C)S(C)(=O)=O + C[N]C; 3.442
C-C: C[CH]S(C)(=O)=O + [CH2]N(C)C; 3.571
C-H: CC([CH]N(C)C)S(C)(=O)=O + [H]; 3.930
C-C: [CH3] + CN(C)C[CH]S(C)(=O)=O; 3.946
C-H: [CH2]N(C)CC(C)S(C)(=O)=O + [H]; 4.088
C-H: C[C](CN(C)C)S(C)(=O)=O + [H]; 4.242
C-H: [CH2]C(CN(C)C)S(C)(=O)=O + [H]; 4.423
C-H: [CH2]S(=O)(=O)C(C)CN(C)C + [H]; 4.499